Bonds broken and formed, calculated (gas phase, 298.15 K, bond dissociation enthalpies in kJ/mol, from a machine-learned potential, ±2 kJ/mol)

C=CC(O)CC(=O)CF + hydrogen chloride, Cl → vinyl chloride, C=CCl + O=C(CF)CCO
Broken: C-C in C=CC(O)CC(=O)CF 401, Cl-H in hydrogen chloride, Cl 431
Formed: C-Cl in vinyl chloride, C=CCl 396, C-H in O=C(CF)CCO 399
ΔH = 832 - 795 = 37 kJ/mol

CC(C)c1ccc(C#N)nn1 + chlorine, ClCl → CC(C)c1cc(Cl)c(C#N)nn1 + hydrogen chloride, Cl
Broken: C-H in CC(C)c1ccc(C#N)nn1 470, Cl-Cl in chlorine, ClCl 242
Formed: C-Cl in CC(C)c1cc(Cl)c(C#N)nn1 393, H-Cl in hydrogen chloride, Cl 431
ΔH = 712 - 824 = -112 kJ/mol

NC1CCN([N+](=O)[O-])C1 + hydrogen bromide, Br → NC1CCN(Br)C1 + O=[NH+][O-]
Broken: N-N in NC1CCN([N+](=O)[O-])C1 196, Br-H in hydrogen bromide, Br 365
Formed: N-Br in NC1CCN(Br)C1 189, N-H in O=[NH+][O-] 294
ΔH = 561 - 483 = 78 kJ/mol

NCc1nc(Br)cs1 + chloromethane, CCl → methane, C + NC(Cl)c1nc(Br)cs1
Broken: H-C in NCc1nc(Br)cs1 317, C-Cl in chloromethane, CCl 350
Formed: H-C in methane, C 438, C-Cl in NC(Cl)c1nc(Br)cs1 263
ΔH = 667 - 701 = -34 kJ/mol